Molecules relaxed and distorted, calculated positions (pm). Atoms in the order of the SMILES, hydrogens last

C[S@](=O)CC(=O)O/N=C\C(N)=O:

Relaxed:
20
positions
C 63.5 297.6 -1.4
S -61.1 204.6 87.4
O 10.3 95.1 158.0
C -144.5 129.5 -56.5
C -48.8 43.2 -134.1
O 17.9 80.0 -226.2
O -45.9 -79.5 -76.6
N 44.7 -167.9 -141.6
C 76.7 -263.2 -63.3
C 34.2 -297.1 77.4
N 19.6 -197.3 165.9
O 21.0 -415.6 103.2
H 124.7 344.8 75.1
H 14.6 373.2 -62.5
H 123.4 230.9 -63.0
H -226.4 71.5 -14.7
H -181.6 210.4 -119.1
H 140.8 -337.4 -109.2
H -5.2 -223.8 259.6
H 22.0 -99.2 141.8

126 zJ higher:
20
positions
C 70.8 299.7 -1.8
S -58.9 207.7 92.1
O 6.5 94.6 161.6
C -143.1 129.7 -55.0
C -54.2 45.5 -132.4
O 15.3 76.5 -230.1
O -43.1 -80.5 -76.6
N 43.6 -162.5 -143.7
C 88.2 -259.3 -61.5
C 35.3 -297.9 75.3
N 17.8 -199.3 163.9
O 25.3 -421.1 103.9
H 121.9 348.3 80.1
H 14.6 377.0 -59.8
H 125.9 226.9 -70.1
H -225.5 80.2 -10.1
H -181.8 206.9 -121.3
H 144.5 -343.1 -108.7
H -3.2 -228.0 253.8
H 18.2 -98.0 140.0

NC(=O)[C@H]1C=C([C@H]2CO2)C1:

Relaxed:
19
positions
N 25.1 318.0 -137.8
C 17.3 223.8 -40.0
O 61.7 242.6 71.6
C -47.1 93.6 -82.6
C 52.2 -18.8 -108.9
C 7.6 -94.2 -7.4
C 44.6 -224.8 46.9
C 22.2 -255.4 188.5
O -65.2 -307.7 88.8
C -98.9 4.8 34.8
H 75.2 402.8 -118.5
H -7.7 300.3 -230.7
H -119.5 110.0 -162.3
H 130.8 -30.0 -182.2
H 123.2 -278.4 -5.2
H 85.4 -328.4 237.2
H -21.4 -179.3 252.1
H -201.5 -29.5 23.5
H -83.9 50.7 132.2

61 zJ higher:
19
positions
N 26.0 314.9 -140.2
C 12.9 224.0 -41.5
O 63.8 245.3 71.9
C -45.2 94.5 -81.2
C 52.1 -17.2 -109.8
C 8.4 -93.1 -7.3
C 43.0 -222.9 45.6
C 22.9 -258.6 189.4
O -67.4 -310.1 86.7
C -100.7 3.3 35.0
H 74.4 402.8 -120.3
H -7.0 298.1 -230.3
H -120.1 112.4 -162.8
H 133.9 -31.6 -182.8
H 123.3 -279.6 -8.0
H 89.0 -327.8 238.8
H -20.9 -178.6 257.5
H -197.6 -30.6 23.4
H -85.2 51.9 132.0

CC(=O)OCC(=O)OC(=O)CCF:

1230 zJ higher:
22
positions
C 148.4 -177.8 -220.1
C 151.9 -124.1 -84.4
O 178.3 -18.7 -34.0
O 109.3 -239.4 -12.4
C 51.7 -210.8 111.0
C -5.8 -90.5 150.3
O -25.7 -9.7 246.9
O -115.2 -62.4 61.6
C -170.0 73.9 46.1
O -280.0 60.3 39.3
C -88.6 178.9 69.3
C -128.6 288.0 -20.2
F -115.5 274.1 -133.7
H 60.2 -161.0 -284.1
H 225.7 -83.8 -275.2
H 197.9 -281.3 -236.9
H 171.6 -186.7 173.2
H 24.5 -290.1 164.5
H -93.4 214.5 172.0
H 25.5 165.6 52.1
H -65.5 376.5 16.5
H -237.7 320.3 -15.7

Relaxed:
22
positions
C 156.0 -168.7 -226.6
C 144.6 -133.7 -81.8
O 178.1 -29.9 -30.6
O 87.6 -233.9 -11.2
C 71.3 -204.8 126.7
C -15.1 -83.7 154.2
O -9.3 -20.5 255.6
O -104.9 -62.2 55.1
C -170.4 61.6 48.0
O -285.7 62.2 19.2
C -83.3 182.8 67.8
C -133.5 299.0 -14.2
F -115.2 271.0 -148.8
H 56.4 -167.0 -270.6
H 219.1 -96.1 -276.5
H 195.9 -269.1 -238.1
H 167.1 -187.2 174.9
H 23.5 -292.4 169.9
H -85.6 208.1 173.9
H 20.0 159.3 42.2
H -77.0 389.0 9.0
H -239.7 316.0 1.9

CS[C@H]1CC[C@H](CCO)C1=O:

Relaxed:
25
positions
C 34.0 -33.7 342.1
S 182.6 21.0 256.2
C 130.2 1.3 85.6
C 120.2 -141.1 30.7
C 29.6 -126.0 -92.1
C -78.4 -28.5 -44.9
C -158.9 47.5 -149.3
C -72.0 115.3 -254.1
O 36.4 187.2 -197.0
C -5.2 63.7 51.6
O -48.7 167.4 95.6
H 6.9 -135.3 314.2
H -48.5 34.4 322.9
H 57.7 -32.1 448.2
H 203.3 57.7 26.9
H 72.6 -206.0 104.5
H 217.8 -182.9 7.7
H 86.7 -81.7 -173.8
H -11.4 -220.8 -126.5
H -148.3 -83.8 19.3
H -228.5 -19.6 -200.1
H -218.8 122.5 -97.2
H -26.1 41.6 -319.8
H -133.7 180.7 -316.3
H 0.7 250.9 -134.6

856 zJ higher:
25
positions
C 27.0 -30.6 356.8
S 177.1 17.6 258.9
C 133.3 -1.1 82.6
C 123.9 -145.0 21.5
C 37.5 -131.7 -93.8
C -81.5 -31.4 -47.8
C -148.3 49.3 -146.0
C -80.8 110.0 -248.2
O 32.1 198.6 -192.8
C -7.1 64.2 51.3
O -60.6 173.1 105.9
H 15.7 -132.4 327.9
H -43.7 37.1 313.3
H 61.2 -43.3 451.6
H 206.1 48.2 13.7
H 86.2 -203.6 107.0
H 218.9 -177.5 -0.8
H 82.4 -93.1 -177.9
H -20.5 -213.6 -131.9
H -146.5 -98.1 21.5
H -222.7 -28.2 -203.2
H -213.3 120.9 -108.2
H -14.8 37.0 -308.2
H -130.8 168.5 -319.7
H 8.0 249.6 -144.8

C=C[C@H](S/C=C\c1ccc(C)cc1)c1cccs1:

220 zJ higher:
34
positions
C -136.5 248.2 -356.8
C -57.7 262.4 -250.3
C 49.2 164.5 -213.5
S 12.5 83.6 -52.8
C -138.8 5.9 -91.9
C -200.9 -90.8 -22.0
C -160.6 -155.8 102.6
C -202.0 -271.7 147.1
C -181.0 -348.4 249.2
C -89.5 -294.0 339.2
C -48.6 -368.6 463.0
C -36.0 -168.6 310.0
C -70.6 -100.3 194.2
C 184.2 227.8 -200.1
C 294.9 203.3 -276.5
C 407.0 282.1 -238.5
C 378.9 364.8 -133.7
S 217.2 347.2 -80.4
H -125.5 163.7 -423.7
H -212.8 320.9 -380.2
H -69.4 347.2 -183.7
H 56.1 86.5 -289.4
H -185.2 42.5 -182.7
H -293.1 -127.8 -65.4
H -287.7 -324.6 65.1
H -225.4 -444.9 270.1
H -35.2 -300.7 547.1
H 46.1 -420.6 447.4
H -123.1 -442.9 490.5
H 33.5 -123.1 379.6
H -29.1 -2.0 177.5
H 295.4 131.3 -357.0
H 503.5 277.2 -286.3
H 444.5 434.2 -84.1

Relaxed:
34
positions
C -136.5 248.2 -356.8
C -57.7 262.4 -250.3
C 49.2 164.5 -213.5
S 12.5 83.6 -52.8
C -138.8 5.9 -91.9
C -200.9 -90.8 -22.0
C -160.6 -155.8 102.6
C -216.3 -280.5 133.4
C -181.0 -348.4 249.2
C -89.5 -294.0 339.2
C -48.6 -368.6 463.0
C -36.0 -168.6 310.0
C -70.6 -100.3 194.2
C 184.2 227.8 -200.1
C 294.9 203.3 -276.5
C 407.0 282.1 -238.5
C 378.9 364.8 -133.7
S 217.2 347.2 -80.4
H -125.5 163.7 -423.7
H -212.8 320.9 -380.2
H -69.4 347.2 -183.7
H 56.1 86.5 -289.4
H -185.2 42.5 -182.7
H -293.1 -127.8 -65.4
H -287.7 -324.6 65.1
H -225.4 -444.9 270.1
H -35.2 -300.7 547.1
H 46.1 -420.6 447.4
H -123.1 -442.9 490.5
H 33.5 -123.1 379.6
H -29.1 -2.0 177.5
H 295.4 131.3 -357.0
H 503.5 277.2 -286.3
H 444.5 434.2 -84.1

COCCO/C=C\CC#N:

51 zJ higher:
21
positions
C -151.7 177.8 197.2
O -117.5 152.8 62.7
C -196.2 50.4 6.9
C -134.5 22.6 -124.1
O -19.2 -55.8 -122.0
C 92.0 19.1 -99.2
C 210.4 -37.2 -75.5
C 230.6 -185.8 -69.5
C 276.8 -229.7 62.5
N 313.9 -263.4 166.7
H -256.2 208.8 206.2
H -87.3 257.8 232.6
H -135.8 88.7 258.7
H -300.5 83.1 -3.1
H -194.1 -38.8 70.5
H -211.1 -49.6 -181.1
H -128.3 107.1 -188.2
H 78.5 126.3 -101.8
H 295.1 27.6 -59.3
H 137.3 -237.0 -92.1
H 304.5 -218.2 -142.9

Relaxed:
21
positions
C -151.7 177.8 197.2
O -117.5 152.8 62.7
C -196.2 50.4 6.9
C -141.5 16.1 -129.3
O -19.2 -55.8 -122.0
C 92.0 19.1 -99.2
C 210.4 -37.2 -75.5
C 230.6 -185.8 -69.5
C 276.8 -229.7 62.5
N 313.9 -263.4 166.7
H -256.2 208.8 206.2
H -87.3 257.8 232.6
H -135.8 88.7 258.7
H -300.5 83.1 -3.1
H -194.1 -38.8 70.5
H -211.1 -49.6 -181.1
H -128.3 107.1 -188.2
H 78.5 126.3 -101.8
H 295.1 27.6 -59.3
H 137.3 -237.0 -92.1
H 304.5 -218.2 -142.9